Calculated enthalpies of homolysis (isolated molecules, 298.15 K, from a machine-learned potential, ±0.5 kcal/mol)

NNC1CCCCC1CC(=O)c1ccccc1:

bond: radicals formed, enthalpy of homolysis (kcal/mol)
- N-N: [NH2] + [NH]C1CCCCC1CC(=O)c1ccccc1, 64.9
- C-N: [NH]N + O=C(CC1[CH]CCCC1)c1ccccc1, 67.0
- N-H: N[N]C1CCCCC1CC(=O)c1ccccc1 + [H], 77.9
- N-H: [NH]NC1CCCCC1CC(=O)c1ccccc1 + [H], 80.8
- C-C: [CH2]C1CCCCC1NN + O=[C]c1ccccc1, 83.5
- C-C: NNC1[CH]CCCC1 + [CH2]C(=O)c1ccccc1, 83.6
- C-H: NNC1CCCCC1[CH]C(=O)c1ccccc1 + [H], 91.0
- C-H: NN[C]1CCCCC1CC(=O)c1ccccc1 + [H], 92.2
- C-H: NNC1[CH]CCCC1CC(=O)c1ccccc1 + [H], 97.0
- C-H: NNC1CCCC[C]1CC(=O)c1ccccc1 + [H], 97.5
- C-C: NNC1CCCCC1C[C]=O + [c]1ccccc1, 97.6
- C-H: NNC1CCC[CH]C1CC(=O)c1ccccc1 + [H], 98.5
- C-H: NNC1CC[CH]CC1CC(=O)c1ccccc1 + [H], 98.6
- C-H: NNC1C[CH]CCC1CC(=O)c1ccccc1 + [H], 99.3
- C-H: NNC1CCCCC1CC(=O)c1[c]cccc1 + [H], 109.1
- C-H: NNC1CCCCC1CC(=O)c1c[c]ccc1 + [H], 112.5
- C-H: NNC1CCCCC1CC(=O)c1cc[c]cc1 + [H], 112.7

NNC1CCCCC1O:

- N-N: [NH2] + [NH]C1CCCCC1O, 64.7
- C-N: [NH]N + OC1[CH]CCCC1, 70.4
- N-H: N[N]C1CCCCC1O + [H], 80.1
- N-H: [NH]NC1CCCCC1O + [H], 82.7
- C-H: NNC1CCCC[C]1O + [H], 93.5
- C-H: NN[C]1CCCCC1O + [H], 93.9
- C-O: NNC1[CH]CCCC1 + [OH], 98.7
- C-H: NNC1CC[CH]CC1O + [H], 99.2
- C-H: NNC1C[CH]CCC1O + [H], 99.3
- C-H: NNC1[CH]CCCC1O + [H], 99.5
- C-H: NNC1CCC[CH]C1O + [H], 99.9
- O-H: NNC1CCCCC1[O] + [H], 102.9

NNC1CCCCCN1:

- C-N: [NH]N + [CH]1CCCCCN1, 61.8
- N-N: [NH2] + [NH]C1CCCCCN1, 65.6
- N-H: N[N]C1CCCCCN1 + [H], 82.0
- N-H: [NH]NC1CCCCCN1 + [H], 82.2
- C-H: NN[C]1CCCCCN1 + [H], 89.7
- C-H: NNC1CCCC[CH]N1 + [H], 91.4
- N-H: NNC1CCCCC[N]1 + [H], 93.2
- C-H: NNC1CCC[CH]CN1 + [H], 96.0
- C-H: NNC1[CH]CCCCN1 + [H], 97.0
- C-H: NNC1C[CH]CCCN1 + [H], 97.4
- C-H: NNC1CC[CH]CCN1 + [H], 97.6

NNC1CCCCCO1:

- N-N: [NH2] + [NH]C1CCCCCO1, 68.0
- C-N: [NH]N + [CH]1CCCCCO1, 69.6
- N-H: N[N]C1CCCCCO1 + [H], 81.0
- N-H: [NH]NC1CCCCCO1 + [H], 84.1
- C-H: NN[C]1CCCCCO1 + [H], 95.3
- C-H: NNC1CCCC[CH]O1 + [H], 96.1
- C-H: NNC1[CH]CCCCO1 + [H], 97.6
- C-H: NNC1CC[CH]CCO1 + [H], 97.7
- C-H: NNC1C[CH]CCCO1 + [H], 98.1
- C-H: NNC1CCC[CH]CO1 + [H], 98.2

NNC1CCCCS1:

- C-N: [NH]N + [CH]1CCCCS1, 62.0
- N-N: [NH2] + [NH]C1CCCCS1, 63.5
- N-H: N[N]C1CCCCS1 + [H], 76.9
- N-H: [NH]NC1CCCCS1 + [H], 81.6
- C-H: NN[C]1CCCCS1 + [H], 89.3
- C-H: NNC1CCC[CH]S1 + [H], 92.9
- C-H: NNC1CC[CH]CS1 + [H], 97.7
- C-H: NNC1[CH]CCCS1 + [H], 97.9
- C-H: NNC1C[CH]CCS1 + [H], 98.2

NNC1CCCNC1:

- N-N: [NH2] + [NH]C1CCCNC1, 64.4
- C-N: [NH]N + [CH]1CCCNC1, 68.4
- N-H: N[N]C1CCCNC1 + [H], 79.2
- N-H: [NH]NC1CCCNC1 + [H], 79.5
- C-H: NNC1[CH]NCCC1 + [H], 92.5
- C-H: NN[C]1CCCNC1 + [H], 92.6
- C-H: NNC1CC[CH]NC1 + [H], 92.8
- N-H: NNC1CCC[N]C1 + [H], 95.3
- C-H: NNC1[CH]CCNC1 + [H], 99.7
- C-H: NNC1C[CH]CNC1 + [H], 99.9

NNC1CCCNCC1:

- N-N: [NH2] + [NH]C1CCCNCC1, 63.7
- C-N: [NH]N + [CH]1CCCNCC1, 64.5
- N-H: N[N]C1CCCNCC1 + [H], 79.6
- N-H: [NH]NC1CCCNCC1 + [H], 81.0
- C-H: NNC1CC[CH]NCC1 + [H], 89.4
- C-H: NNC1C[CH]NCCC1 + [H], 89.8
- C-H: NN[C]1CCCNCC1 + [H], 90.0
- N-H: NNC1CCC[N]CC1 + [H], 93.5
- C-H: NNC1C[CH]CNCC1 + [H], 95.6
- C-H: NNC1[CH]CNCCC1 + [H], 96.0
- C-H: NNC1[CH]CCNCC1 + [H], 97.4